Deprotonation enthalpies of CC(=O)C1CCCC(C(C)(C)C)C1 (calculated, gas phase, 298.15 K, ±0.6 kcal/mol):

ion formed,atom,deprotonation enthalpy (kcal/mol)
[CH2-]C(=O)C1CCCC(C(C)(C)C)C1,C,365.0
CC(=O)[C-]1CCCC(C(C)(C)C)C1,C,366.8